Calculated positions (Å), relaxed positions (Å), forces (eV/Å, ±0.009) and work on the way back, half of force times distance (eV), distorted molecules. Atoms in the order of the SMILES, hydrogens last

**c1ccc(-c2cccnc2-c2ccco2)cc1**

atom x y z x0 y0 z0 Fx Fy Fz work
C1 2.624 1.313 2.241 2.560 1.185 2.344 7.531 -5.447 6.877 0.462
C2 2.864 -0.097 1.930 2.769 -0.149 2.016 -0.131 0.625 1.616 0.059
C3 2.106 -0.629 0.984 2.082 -0.721 0.951 -0.159 -6.744 -3.015 0.362
C4 1.177 0.019 0.168 1.172 0.031 0.208 4.848 2.276 7.204 0.146
C5 0.482 -0.590 -0.718 0.480 -0.572 -0.955 -3.099 -6.571 -12.104 1.378
C6 1.321 -1.223 -1.936 1.245 -1.168 -1.958 -5.025 -0.397 1.047 0.169
C7 0.584 -1.778 -3.032 0.638 -1.654 -3.104 2.660 1.585 0.729 0.144
C8 -0.939 -1.524 -3.125 -0.738 -1.508 -3.223 11.414 -6.603 -8.240 1.498
N9 -1.400 -0.912 -2.277 -1.502 -0.979 -2.272 -7.681 5.613 8.656 0.225
C10 -0.838 -0.643 -1.107 -0.913 -0.540 -1.147 -1.088 3.762 4.930 0.136
C11 -1.849 0.014 0.008 -1.860 -0.033 -0.154 0.079 -2.092 -25.360 2.103
C12 -3.022 0.481 -0.301 -3.114 0.475 -0.301 -4.217 1.619 -1.096 0.189
C13 -3.401 0.744 1.012 -3.577 0.785 1.013 -7.420 3.627 3.136 0.729
C14 -2.450 0.365 1.901 -2.575 0.430 1.857 -1.778 0.829 1.911 0.096
O15 -1.550 -0.134 1.043 -1.521 -0.071 1.164 8.851 -3.205 21.821 1.348
C16 1.038 1.272 0.497 0.970 1.371 0.543 0.584 4.961 2.714 0.288
C17 1.776 2.001 1.668 1.660 1.944 1.602 -6.996 1.919 -7.311 0.592
H18 3.209 1.607 3.212 3.095 1.631 3.170 -1.150 0.034 -2.031 0.109
H19 3.370 -0.772 2.632 3.463 -0.746 2.590 0.256 0.698 -0.509 0.032
H20 2.045 -1.904 0.543 2.237 -1.764 0.704 0.937 3.501 2.188 0.511
H21 2.341 -1.312 -1.701 2.320 -1.214 -1.839 1.366 -0.023 -0.544 0.022
H22 1.322 -1.998 -3.898 1.214 -2.112 -3.894 -1.913 -0.337 1.141 0.125
H23 -1.210 -1.865 -4.071 -1.255 -1.840 -4.114 -2.000 -0.054 -1.359 0.074
H24 -3.632 0.503 -1.233 -3.627 0.601 -1.237 1.124 0.170 1.071 0.009
H25 -4.642 1.348 1.419 -4.525 1.207 1.293 4.186 -2.059 -1.324 0.473
H26 -2.323 0.394 3.018 -2.459 0.463 2.924 0.092 -0.247 -1.866 0.073
H27 0.327 1.712 -0.123 0.268 1.962 -0.031 -1.145 1.924 -0.442 0.254
H28 1.507 3.006 1.869 1.495 2.984 1.849 -0.127 0.635 0.159 -0.008

Sum of the work: 11.597 eV. Energy above the relaxed shape: 11.373 eV

**N#Cc1ccc(/C=C/C=C\CO)cc1**

atom x y z x0 y0 z0 Fx Fy Fz work
N1 -5.596 2.120 2.216 -5.614 2.129 2.304 5.626 -2.340 -2.562 -0.174
C2 -4.567 1.636 1.730 -4.699 1.629 1.799 -11.309 4.789 5.105 0.906
C3 -3.558 0.980 1.207 -3.566 1.010 1.176 2.449 0.284 -0.939 0.009
C4 -3.713 -0.201 0.641 -3.706 -0.218 0.531 1.445 -6.033 -3.869 0.269
C5 -2.559 -0.982 -0.114 -2.603 -0.807 -0.066 -1.037 13.334 8.717 1.399
C6 -1.405 -0.256 -0.072 -1.344 -0.197 -0.032 3.170 1.839 2.259 0.196
C7 -0.159 -0.800 -0.622 -0.219 -0.875 -0.672 -8.472 -7.218 -3.658 0.616
C8 1.036 -0.495 -0.661 1.071 -0.492 -0.637 6.604 -1.591 -1.646 0.093
C9 2.203 -1.236 -1.234 2.116 -1.252 -1.294 -7.262 -1.954 -0.589 0.349
C10 3.432 -0.972 -1.244 3.428 -0.959 -1.312 5.741 -0.395 -2.266 0.063
C11 3.964 0.209 -0.646 4.091 0.203 -0.646 6.188 0.354 0.177 0.392
O12 5.133 -0.247 0.286 5.058 -0.227 0.307 -3.398 -0.556 0.859 0.131
C13 -1.187 0.983 0.766 -1.223 1.040 0.615 -5.911 -0.111 -1.498 0.216
C14 -2.415 1.716 1.202 -2.317 1.639 1.214 7.392 -3.068 -1.299 0.473
H15 -4.706 -0.673 0.566 -4.672 -0.701 0.501 0.567 0.377 0.352 -0.007
H16 -2.771 -1.704 -0.597 -2.713 -1.760 -0.567 -2.319 -9.392 -6.076 0.105
H17 -0.472 -1.859 -1.286 -0.469 -1.780 -1.216 0.944 2.618 1.850 0.170
H18 1.154 0.349 -0.205 1.352 0.399 -0.093 1.908 5.146 2.718 0.470
H19 1.833 -2.109 -1.775 1.787 -2.144 -1.815 0.214 -0.040 0.156 -0.007
H20 4.188 -1.635 -1.862 4.100 -1.633 -1.831 -1.658 1.364 1.552 0.098
H21 4.631 0.870 -1.273 4.650 0.784 -1.378 -1.277 -0.734 -0.037 0.021
H22 3.328 0.816 -0.116 3.364 0.871 -0.183 -1.667 1.158 1.292 -0.041
H23 4.588 -0.749 0.978 4.613 -0.796 0.937 1.599 0.884 -1.198 0.024
H24 -0.294 1.533 0.731 -0.269 1.546 0.649 1.196 0.256 0.025 0.016
H25 -2.179 2.648 1.629 -2.216 2.592 1.711 -0.727 1.029 0.573 0.008

Sum of the work: 5.794 eV. Energy above the relaxed shape: 5.843 eV